# Conformers, computed (isolated molecules, atoms numbered as in the SMILES, hydrogens last, ±0.4 kJ/mol)

## Nc1nnc(OC(F)(F)F)nc1/N=C/[C@@]12CCCC[C@@H]1CSC2

conformer,shape,ΔE (kJ/mol)
1,H24-N1-C2-N3 -19°; N4-C5-O6-C7 -2°; C5-O6-C7-F8 63°; N11-C12-N13-C14 -34°; N13-C14-C15-C16 115°; C14 on C15 equatorial; C23 on C15 axial; C21 on C20 equatorial,0.00
2,H24-N1-C2-N3 19°; N4-C5-O6-C7 3°; C5-O6-C7-F8 61°; N11-C12-N13-C14 38°; N13-C14-C15-C16 14°; C14 on C15 axial; C23 on C15 equatorial; C21 on C20 axial,0.71
3,H24-N1-C2-N3 157°; N4-C5-O6-C7 1°; C5-O6-C7-F8 61°; N11-C12-N13-C14 36°; N13-C14-C15-C16 -97°; C14 on C15 equatorial; C23 on C15 axial; C21 on C20 equatorial,1.83
4,H24-N1-C2-N3 -159°; N4-C5-O6-C7 -177°; C5-O6-C7-F8 178°; N11-C12-N13-C14 -13°; N13-C14-C15-C16 123°; C14 on C15 equatorial; C23 on C15 axial; C21 on C20 equatorial,2.25
5,H24-N1-C2-N3 19°; N4-C5-O6-C7 -178°; C5-O6-C7-F8 61°; N11-C12-N13-C14 32°; N13-C14-C15-C16 -99°; C14 on C15 equatorial; C23 on C15 axial; C21 on C20 equatorial,3.08

## Nc1nnc(OC(F)(F)F)nc1/N=C/[C@@]12CCCC[C@H]1CSC2

conformer,shape,ΔE (kJ/mol)
1,H24-N1-C2-N3 17°; N4-C5-O6-C7 3°; C5-O6-C7-F8 61°; N11-C12-N13-C14 54°; N13-C14-C15-C16 122°; C14 on C15 axial; C23 on C15 equatorial; C21 on C20 equatorial,0.00
2,H24-N1-C2-N3 157°; N4-C5-O6-C7 2°; C5-O6-C7-F8 61°; N11-C12-N13-C14 40°; N13-C14-C15-C16 21°; C14 on C15 axial; C23 on C15 equatorial; C21 on C20 equatorial,2.78
3,H24-N1-C2-N3 18°; N4-C5-O6-C7 7°; C5-O6-C7-F8 -65°; N11-C12-N13-C14 38°; N13-C14-C15-C16 15°; C14 on C15 axial; C23 on C15 equatorial; C21 on C20 equatorial,2.88
4,H24-N1-C2-N3 18°; N4-C5-O6-C7 177°; C5-O6-C7-F8 64°; N11-C12-N13-C14 37°; N13-C14-C15-C16 44°; C14 on C15 axial; C23 on C15 equatorial; C21 on C20 equatorial,4.27
5,H24-N1-C2-N3 -18°; N4-C5-O6-C7 3°; C5-O6-C7-F8 60°; N11-C12-N13-C14 -40°; N13-C14-C15-C16 -123°; C14 on C15 axial; C23 on C15 equatorial; C21 on C20 equatorial,5.50

## Nc1nnc(OC(F)(F)F)nc1/N=C\[C@@]12CCCC[C@H]1CSC2

conformer,shape,ΔE (kJ/mol)
1,H24-N1-C2-N3 153°; N4-C5-O6-C7 2°; C5-O6-C7-F8 179°; N11-C12-N13-C14 65°; N13-C14-C15-C16 43°; C14 on C15 axial; C23 on C15 equatorial; C21 on C20 equatorial,0.00
2,H24-N1-C2-N3 18°; N4-C5-O6-C7 158°; C5-O6-C7-F8 -168°; N11-C12-N13-C14 63°; N13-C14-C15-C16 40°; C14 on C15 axial; C23 on C15 equatorial; C21 on C20 equatorial,0.19
3,H24-N1-C2-N3 154°; N4-C5-O6-C7 68°; C5-O6-C7-F8 165°; N11-C12-N13-C14 64°; N13-C14-C15-C16 43°; C14 on C15 axial; C23 on C15 equatorial; C21 on C20 equatorial,5.67